# Calculated conformers (gas phase, atoms numbered as in the SMILES, hydrogens last, machine-learned potential, ±0.4 kJ/mol)

## C=C/C=C(\CCO)C(N)=O

{"conformer": "1", "shape": "C1-C2-C3-C4 -178°; C3-C4-C5-C6 87°; C4-C5-C6-O7 75°; C5-C6-O7-H19 -27°; C3-C4-C8-N9 35°; hydrogen bond O7-H···O10 1.85 Å", "delta_e_kj_per_mol": 0.00}
{"conformer": "2", "shape": "C1-C2-C3-C4 -179°; C3-C4-C5-C6 85°; C4-C5-C6-O7 69°; C5-C6-O7-H19 -170°; C3-C4-C8-N9 -163°; hydrogen bond N9-H···O7 2.01 Å", "delta_e_kj_per_mol": 2.98}
{"conformer": "3", "shape": "C1-C2-C3-C4 178°; C3-C4-C5-C6 105°; C4-C5-C6-O7 52°; C5-C6-O7-H19 40°; C3-C4-C8-N9 -24°; hydrogen bond O7-H···O10 2.23 Å", "delta_e_kj_per_mol": 3.75}
{"conformer": "4", "shape": "C1-C2-C3-C4 -177°; C3-C4-C5-C6 -133°; C4-C5-C6-O7 -96°; C5-C6-O7-H19 51°; C3-C4-C8-N9 25°; hydrogen bond O7-H···O10 1.90 Å", "delta_e_kj_per_mol": 7.60}
{"conformer": "5", "shape": "C1-C2-C3-C4 179°; C3-C4-C5-C6 101°; C4-C5-C6-O7 178°; C5-C6-O7-H19 -65°; C3-C4-C8-N9 -22°", "delta_e_kj_per_mol": 10.01}

## Clc1ccc([C@@H]2C[C@@H]3CCC[C@H]2C3)cc1

{"conformer": "1", "shape": "C4-C5-C6-C7 163°; C7 on C8 axial; C6 on C12 axial", "delta_e_kj_per_mol": 0.00}
{"conformer": "2", "shape": "C4-C5-C6-C7 -28°", "delta_e_kj_per_mol": 21.52}
{"conformer": "3", "shape": "C4-C5-C6-C7 31°", "delta_e_kj_per_mol": 23.44}